Calculated geometry of C[Si](C)(C)C[C@H]1C[C@@H]2CCC[C@]2(N)C1, C12H25NSi (isolated molecules, Å, at the energy minimum)

Rotational constants (GHz): 1.184, 0.307, 0.299

39
C[Si](C)(C)C[C@H]1C[C@@H]2CCC[C@]2(N)C1 C12H25NSi
H 1.8896 -1.0604 2.2843
H 1.6698 -2.5566 3.1894
Si -0.3412 -2.0863 1.8301
C -0.7043 0.1876 0.0561
H 1.0422 2.7591 -3.4954
H 2.6282 2.6256 -0.3809
C -1.2660 -0.5472 1.2703
C 0.7029 0.7627 0.2240
H -0.6765 -3.3374 -0.2895
H -2.3655 -3.4376 2.3273
H 0.8870 -1.0753 3.7334
C -0.5808 2.1855 -1.3166
H 1.1655 0.0041 -2.2026
C -1.4986 1.4354 -0.3478
H 0.7488 1.3107 1.1717
H -1.3326 0.1502 2.1141
C 0.1820 -3.0795 0.3332
H 1.4898 0.0053 0.2403
H 0.7250 1.2173 -4.3012
H -1.2212 0.8144 -2.8639
C 1.4113 1.0695 -2.2180
C -0.7655 1.8069 -2.7952
N 1.7041 2.9194 -0.6759
C 1.1669 -1.6496 2.8484
C 0.6542 1.7496 -3.3535
H -0.9882 -3.9975 3.2756
C 0.8733 1.7447 -0.9469
H -2.4704 1.1964 -0.7832
H -2.2969 -0.8509 1.0548
C -1.4919 -3.1089 2.8921
H -1.8470 -2.5339 3.7490
H 0.8869 -2.5231 -0.2872
H -0.6931 -0.5013 -0.7966
H -1.4162 2.5019 -3.3247
H 2.4954 1.1632 -2.2901
H -0.6668 3.2668 -1.2037
H -1.6790 2.0312 0.5518
H 0.6669 -4.0100 0.6326
H 1.3117 3.4479 0.0946